Electron affinities of radicals, calculated (isolated molecules, 298.15 K, machine-learned potential, ±0.019 eV)

radical	anion	electron affinity (eV)
[CH2]C(=O)NC=CC	[CH2-]C(=O)NC=CC	1.828
CC=C[N]C(C)=O	CC=C[N-]C(C)=O	2.316